# Calculated heats of reaction (isolated molecules, 298.15 K, from a machine-learned potential, ±0.03 eV)

reaction	type	heat of reaction (eV)	Gibbs energy of reaction (eV)	log10 K
NCC1CCCC1Cl ⇌ NCC1=CCCC1 + Cl	loss of hydrogen chloride	0.598	0.126	-2.1
NCC1CCCC1Cl + ClCl ⇌ NC(Cl)C1CCCC1Cl + Cl	chlorination of a saturated carbon	-1.546	-1.508	25.5
NCC1CCCC1Cl + C ⇌ CC1CCCC1Cl + CN	exchange of groups with methane	0.230	0.146	-2.5
NCC1CCCC1Cl ⇌ NCC1C=CCC1 + Cl	loss of hydrogen chloride	0.650	0.197	-3.3
NCC1CCCC1Cl + ClCl ⇌ NCC1CCC(Cl)C1Cl + Cl	chlorination of a saturated carbon	-1.308	-1.279	21.6
NCC1CCCC1Cl + O ⇌ NCC1CCCC1O + Cl	exchange of chlorine for hydroxyl	0.174	0.204	-3.4
CCC(=O)CCN + NO ⇌ CCC(CCN)=NO + O	oxime formation	-0.373	-0.303	5.1
CCC(=O)CCN + [H][H] ⇌ CCC(O)CCN	hydrogenation of the C=O bond	-0.644	-0.223	3.8
CCC(=O)CCN + CO ⇌ CCC(O)(CCN)OC	addition of methanol to the carbonyl group	-0.450	0.173	-2.9
CCC(=O)CCN + C ⇌ CCC(C)=O + CCN	exchange of groups with methane	0.176	0.061	-1.0
CCC(=O)CCN + CN ⇌ CCC(CCN)=NC + O	imine formation with methylamine	0.056	0.117	-2.0
CCC(=O)CCN + ClCl ⇌ CCC(=O)C(Cl)CN + Cl	chlorination of a saturated carbon	-1.192	-1.156	19.5
CCC(=O)CCN + C ⇌ CCC(=O)CC + CN	exchange of groups with methane	0.248	0.163	-2.8
CCC(=O)CCN + O ⇌ CCC(O)(O)CCN	hydration of the carbonyl group	-0.309	0.240	-4.1
COCC(N)CC=O + NO ⇌ COCC(N)CC=NO + O	oxime formation	-0.539	-0.490	8.3
COCC(N)CC=O + ClCl ⇌ COCC(N)C(Cl)C=O + Cl	chlorination of a saturated carbon	-1.218	-1.164	19.7
COCC(N)CC=O + OO ⇌ COCC(N)CC(=O)O + O	oxidation of the C(=O)-H group with hydrogen peroxide	-3.902	-3.814	64.5
COCC(N)CC=O + C ⇌ CCC=O + COCCN	exchange of groups with methane	0.250	0.140	-2.4
COCC(N)CC=O + O ⇌ COCC(N)CC(O)O	hydration of the carbonyl group	-0.401	0.124	-2.1
COCC(N)CC=O + [H][H] ⇌ COCC(N)CCO	hydrogenation of the C=O bond	-0.796	-0.394	6.7
COCC(N)CC=O + ClCl ⇌ NC(CC=O)COCCl + Cl	chlorination of a saturated carbon	-1.370	-1.337	22.6
COCC(N)CC=O + C#N ⇌ COCC(N)CC(O)C#N	addition of hydrogen cyanide to the carbonyl group	-0.682	-0.186	3.2
C#CC=CNC(C)C=C + O ⇌ C#CC(O)CNC(C)C=C	addition of water to the C=C bond	0.004	0.506	-8.6
C#CC=CNC(C)C=C + [H][H] ⇌ C#CC=CNC(C)CC	hydrogenation of the C=C bond	-1.335	-0.966	16.3
C#CC=CNC(C)C=C + O ⇌ C#CC=CNC(C)CCO	addition of water to the C=C bond	-0.412	0.069	-1.2
C#CC=CNC(C)C=C + ClCl ⇌ C#CC=CNC(C=C)CCl + Cl	chlorination of a saturated carbon	-1.217	-1.192	20.1
C#CC=CNC(C)C=C + BrBr ⇌ C#CC(Br)C(Br)NC(C)C=C	addition of bromine to the C=C bond	-0.858	-0.356	6.0
C#CC=CNC(C)C=C + ClCl ⇌ C#CC=CNC(C)(Cl)C=C + Cl	chlorination of a saturated carbon	-1.458	-1.400	23.7
C#CC=CNC(C)C=C + [H][H] ⇌ C#CCCNC(C)C=C	hydrogenation of the C=C bond	-0.847	-0.465	7.9
C#CC=CNC(C)C=C + C ⇌ C#C + C=CC(C)NC=CC	exchange of groups with methane	0.597	0.611	-10.3
C#Cc1coc(CC)n1 + ClCl ⇌ C#Cc1coc(C(C)Cl)n1 + Cl	chlorination of a saturated carbon	-1.190	-1.154	19.5
C#Cc1coc(CC)n1 + [H][H] ⇌ C=Cc1coc(CC)n1	hydrogenation of the C#C bond to C=C	-1.910	-1.520	25.7
C#Cc1coc(CC)n1 + C ⇌ C#C + CCc1nc(C)co1	exchange of groups with methane	0.219	0.208	-3.5
C#Cc1coc(CC)n1 + C ⇌ C#Cc1coc(C)n1 + CC	exchange of groups with methane	0.097	0.056	-0.9
C#Cc1coc(CC)n1 + ClCl ⇌ C#Cc1coc(CCCl)n1 + Cl	chlorination of a saturated carbon	-1.208	-1.197	20.2
C#Cc1coc(CC)n1 + ClCl ⇌ C#Cc1nc(CC)oc1Cl + Cl	chlorination of the aromatic ring	-1.107	-1.089	18.4
C#Cc1coc(CC)n1 + O[N+](=O)[O-] ⇌ C#Cc1nc(CC)oc1[N+](=O)[O-] + O	nitration of the aromatic ring with nitric acid	-0.947	-0.895	15.1
COC(=O)CCCS + C ⇌ CCC(=O)OC + CCS	exchange of groups with methane	0.142	0.029	-0.5
COC(=O)CCCS + ClCl ⇌ COC(=O)C(Cl)CCS + Cl	chlorination of a saturated carbon	-1.137	-1.109	18.8
COC(=O)CCCS + C ⇌ CCCS + COC(C)=O	exchange of groups with methane	0.139	0.006	-0.1
COC(=O)CCCS + O ⇌ CO + O=C(O)CCCS	hydrolysis of the C(=O)-O bond	0.211	0.155	-2.6
COC(=O)CCCS + ClCl ⇌ O=C(CCCS)OCCl + Cl	chlorination of a saturated carbon	-1.133	-1.112	18.8
C=CCNS(=O)(=O)CF + Br ⇌ O=S(=O)(CF)NCCCBr	addition of hydrogen bromide to the C=C bond	-0.791	-0.305	5.2
C=CCNS(=O)(=O)CF + O ⇌ O=S(=O)(CF)NCCCO	addition of water to the C=C bond	-0.521	-0.010	0.2
C=CCNS(=O)(=O)CF + C ⇌ C=CC + CNS(=O)(=O)CF	exchange of groups with methane	0.157	0.055	-0.9
C=CCNS(=O)(=O)CF + ClCl ⇌ C=CC(Cl)NS(=O)(=O)CF + Cl	chlorination of a saturated carbon	-1.345	-1.304	22.0
C=CCNS(=O)(=O)CF + C=CC=C ⇌ O=S(=O)(CF)NCC1CC=CCC1	Diels-Alder reaction with 1,3-butadiene	-1.763	-1.115	18.8
C=CCNS(=O)(=O)CF + O ⇌ CC(O)CNS(=O)(=O)CF	addition of water to the C=C bond	-0.622	-0.137	2.3
C=CCNS(=O)(=O)CF + [H][H] ⇌ CCCNS(=O)(=O)CF	hydrogenation of the C=C bond	-1.342	-0.973	16.4
C=CCNS(=O)(=O)CF + C ⇌ C=C + CCNS(=O)(=O)CF	exchange of groups with methane	0.187	0.134	-2.3
CC1COC(C(C)C)C1 + ClCl ⇌ CC1COC(C(C)CCl)C1 + Cl	chlorination of a saturated carbon	-1.247	-1.213	20.5
CC1COC(C(C)C)C1 + C ⇌ CC1COC(C)C1 + CCC	exchange of groups with methane	0.198	0.111	-1.9
CC1COC(C(C)C)C1 + ClCl ⇌ CC1COC(Cl)(C(C)C)C1 + Cl	chlorination of a saturated carbon	-1.584	-1.540	26.0
C=CCC=NCCN + O ⇌ CC(O)CC=NCCN	addition of water to the C=C bond	-0.620	-0.095	1.6
C=CCC=NCCN + Br ⇌ NCCN=CCCCBr	addition of hydrogen bromide to the C=C bond	-0.766	-0.285	4.8
C=CCC=NCCN + Cl ⇌ CC(Cl)CC=NCCN	addition of hydrogen chloride to the C=C bond	-0.760	-0.283	4.8
C=CCC=NCCN + C=CC=C ⇌ NCCN=CCC1CC=CCC1	Diels-Alder reaction with 1,3-butadiene	-1.740	-1.078	18.2
C=CCC=NCCN + Br ⇌ CC(Br)CC=NCCN	addition of hydrogen bromide to the C=C bond	-0.830	-0.354	6.0
C=CCC=NCCN + O ⇌ NCCN=CCCCO	addition of water to the C=C bond	-0.524	0.008	-0.1
C=CCC=NCCN + ClCl ⇌ C=CCC=NC(Cl)CN + Cl	chlorination of a saturated carbon	-1.348	-1.324	22.4
C=CCC=NCCN + C ⇌ C=C + CCC=NCCN	exchange of groups with methane	0.190	0.156	-2.6
NC(=O)CSC[N+](=O)[O-] + O ⇌ N + O=C(O)CSC[N+](=O)[O-]	hydrolysis of the C(=O)-N bond	0.098	0.085	-1.4
NC(=O)CSC[N+](=O)[O-] + ClCl ⇌ NC(=O)CSC(Cl)[N+](=O)[O-] + Cl	chlorination of a saturated carbon	-0.955	-0.935	15.8
NC(=O)CSC[N+](=O)[O-] + C ⇌ CCSC[N+](=O)[O-] + NC=O	exchange of groups with methane	0.348	0.211	-3.6
NC(=O)CSC[N+](=O)[O-] + C ⇌ CC(N)=O + CSC[N+](=O)[O-]	exchange of groups with methane	0.129	-0.062	1.0
NC(=O)CSC[N+](=O)[O-] + ClCl ⇌ NC(=O)C(Cl)SC[N+](=O)[O-] + Cl	chlorination of a saturated carbon	-1.105	-1.094	18.5
NC(=O)CSC[N+](=O)[O-] + 3 [H][H] ⇌ NCSCC(N)=O + 2 O	reduction of the nitro group with hydrogen	-4.657	-4.539	76.7
NC(=O)CSC[N+](=O)[O-] + OO ⇌ NC(=O)CS(=O)C[N+](=O)[O-] + O	oxidation of the sulfur atom with hydrogen peroxide	-2.092	-2.040	34.5
NCCC=CC[N+](=O)[O-] + C=CC=C ⇌ NCCC1CC=CCC1C[N+](=O)[O-]	Diels-Alder reaction with 1,3-butadiene	-1.673	-1.046	17.7
NCCC=CC[N+](=O)[O-] + 3 [H][H] ⇌ NCC=CCCN + 2 O	reduction of the nitro group with hydrogen	-4.458	-4.358	73.7
NCCC=CC[N+](=O)[O-] + C ⇌ CC=CC[N+](=O)[O-] + CCN	exchange of groups with methane	0.141	-0.002	0.0
NCCC=CC[N+](=O)[O-] + ClCl ⇌ NC(Cl)CC=CC[N+](=O)[O-] + Cl	chlorination of a saturated carbon	-1.553	-1.553	26.3
NCCC=CC[N+](=O)[O-] + O ⇌ NCCC(O)CC[N+](=O)[O-]	addition of water to the C=C bond	-0.633	-0.150	2.5
NCCC=CC[N+](=O)[O-] + O ⇌ NCCCC(O)C[N+](=O)[O-]	addition of water to the C=C bond	-0.572	-0.056	0.9
NCCC=CC[N+](=O)[O-] + C ⇌ C=CCCN + CC[N+](=O)[O-]	exchange of groups with methane	0.181	0.048	-0.8
NCCC=CC[N+](=O)[O-] + Cl ⇌ NCCC(Cl)CC[N+](=O)[O-]	addition of hydrogen chloride to the C=C bond	-0.691	-0.260	4.4
OCc1cnc(O)cn1 + ClCl ⇌ OCc1ncc(O)nc1Cl + Cl	chlorination of the aromatic ring	-1.316	-1.289	21.8
OCc1cnc(O)cn1 + ClCl ⇌ OCc1cnc(O)c(Cl)n1 + Cl	chlorination of the aromatic ring	-1.226	-1.205	20.4
OCc1cnc(O)cn1 + O[N+](=O)[O-] ⇌ O=[N+]([O-])c1nc(CO)cnc1O + O	nitration of the aromatic ring with nitric acid	-1.139	-1.069	18.1
OCc1cnc(O)cn1 + O[N+](=O)[O-] ⇌ O=[N+]([O-])c1nc(O)cnc1CO + O	nitration of the aromatic ring with nitric acid	-1.087	-1.013	17.1
OCc1cnc(O)cn1 ⇌ O=Cc1cnc(O)cn1 + [H][H]	loss of hydrogen from the alcohol	0.706	0.339	-5.7
OCc1cnc(O)cn1 + ClCl ⇌ Oc1cnc(C(O)Cl)cn1 + Cl	chlorination of a saturated carbon	-1.450	-1.414	23.9